Computed conformers (isolated molecules, atoms numbered as in the SMILES, hydrogens last, machine-learned potential, ±0.1 kcal/mol):

NC(=O)N1CCC[C@H]2CCCC[C@@H]21:

conformer: shape | energy above the lowest (kcal/mol)
1: H14-N1-C2-O3 15°; N1-C2-N4-C5 -172°; C7 on C8 equatorial; N4 on C13 equatorial | 0.00
2: H14-N1-C2-O3 -143°; N1-C2-N4-C5 15°; C7 on C8 equatorial; N4 on C13 equatorial | 0.55
3: H14-N1-C2-O3 14°; N1-C2-N4-C5 -37° | 4.69
4: H14-N1-C2-O3 147°; N1-C2-N4-C5 -176° | 5.11
5: H14-N1-C2-O3 -13°; N1-C2-N4-C5 48° | 5.95

NC(=O)N1CCCN(CC(=O)c2ccc(N)nn2)C1:

1: H20-N1-C2-O3 9°; N1-C2-N4-C5 156°; C7-N8-C9-C10 -163°; N8-C9-C10-O11 -3°; C9-C10-C12-C13 -179°; hydrogen bond N1-H···O11 2.10 Å | 0.00
2: H20-N1-C2-O3 -13°; N1-C2-N4-C5 169°; C7-N8-C9-C10 59°; N8-C9-C10-O11 -87°; C9-C10-C12-C13 -178° | 2.91
3: H20-N1-C2-O3 -155°; N1-C2-N4-C5 -174°; C7-N8-C9-C10 -169°; N8-C9-C10-O11 -27°; C9-C10-C12-C13 174°; hydrogen bond N1-H···O11 2.24 Å | 3.38
4: H20-N1-C2-O3 -137°; N1-C2-N4-C5 -149°; C7-N8-C9-C10 75°; N8-C9-C10-O11 -3°; C9-C10-C12-C13 178° | 3.56
5: H20-N1-C2-O3 145°; N1-C2-N4-C5 -20°; C7-N8-C9-C10 -65°; N8-C9-C10-O11 -1°; C9-C10-C12-C13 177° | 5.74

NC(=O)N1CCN([C@H](Cl)CS(N)(=O)=O)C1:

1: H16-N1-C2-O3 16°; N1-C2-N4-C5 -18°; C6-N7-C8-Cl9 58°; N7-C8-C10-S11 -64°; C8-C10-S11-N12 75° | 0.00
2: H16-N1-C2-O3 17°; N1-C2-N4-C5 -15°; C6-N7-C8-Cl9 63°; N7-C8-C10-S11 -56°; C8-C10-S11-N12 -165° | 0.78
3: H16-N1-C2-O3 14°; N1-C2-N4-C5 -172°; C6-N7-C8-Cl9 -65°; N7-C8-C10-S11 -167°; C8-C10-S11-N12 -86° | 2.15
4: H16-N1-C2-O3 -15°; N1-C2-N4-C5 171°; C6-N7-C8-Cl9 63°; N7-C8-C10-S11 -166°; C8-C10-S11-N12 -86° | 2.21
5: H16-N1-C2-O3 -15°; N1-C2-N4-C5 15°; C6-N7-C8-Cl9 61°; N7-C8-C10-S11 -165°; C8-C10-S11-N12 -86° | 2.24

NC(=O)N1CCNC1:

1: H9-N1-C2-O3 16°; N1-C2-N4-C5 -18° | 0.00
2: H9-N1-C2-O3 15°; N1-C2-N4-C5 -171° | 0.23
3: H9-N1-C2-O3 16°; N1-C2-N4-C5 -12° | 1.64
4: H9-N1-C2-O3 15°; N1-C2-N4-C5 -172° | 2.08

NC(=O)N1CCO[C@]1(CCO)CS[C@H]1NCCCS1:

1: H20-N1-C2-O3 -152°; N1-C2-N4-C5 -7°; O7-C8-C9-C10 -176°; C8-C9-C10-O11 -75°; C9-C10-O11-H30 80°; S13 on C14 axial; hydrogen bond O11-H···O3 1.83 Å | 0.00
2: H20-N1-C2-O3 16°; N1-C2-N4-C5 -2°; O7-C8-C9-C10 -169°; C8-C9-C10-O11 -75°; C9-C10-O11-H30 77°; S13 on C14 axial; hydrogen bond O11-H···O3 1.82 Å | 4.48
3: H20-N1-C2-O3 -150°; N1-C2-N4-C5 -11°; O7-C8-C9-C10 47°; C8-C9-C10-O11 -75°; C9-C10-O11-H30 38°; hydrogen bond O11-H···O7 2.05 Å | 4.49
4: H20-N1-C2-O3 -154°; N1-C2-N4-C5 10°; O7-C8-C9-C10 -56°; C8-C9-C10-O11 71°; C9-C10-O11-H30 -47°; S13 on C14 axial; hydrogen bond O11-H···O7 1.99 Å | 5.40
5: H20-N1-C2-O3 -16°; N1-C2-N4-C5 3°; O7-C8-C9-C10 60°; C8-C9-C10-O11 -72°; C9-C10-O11-H30 35°; hydrogen bond O11-H···O7 1.99 Å | 5.72

NC(=O)N1CCO[C@]1(CCO)CS[C@@H]1NCCCS1:

1: H20-N1-C2-O3 14°; N1-C2-N4-C5 6°; O7-C8-C9-C10 -42°; C8-C9-C10-O11 -68°; C9-C10-O11-H30 85°; S13 on C14 equatorial | 0.00
2: H20-N1-C2-O3 -158°; N1-C2-N4-C5 -6°; O7-C8-C9-C10 54°; C8-C9-C10-O11 -75°; C9-C10-O11-H30 43°; hydrogen bond O11-H···O7 2.00 Å; hydrogen bond N15-H···O3 2.02 Å | 0.65
3: H20-N1-C2-O3 -15°; N1-C2-N4-C5 -13°; O7-C8-C9-C10 -178°; C8-C9-C10-O11 74°; C9-C10-O11-H30 68°; S13 on C14 equatorial | 2.21
4: H20-N1-C2-O3 -160°; N1-C2-N4-C5 171°; O7-C8-C9-C10 175°; C8-C9-C10-O11 53°; C9-C10-O11-H30 41°; S13 on C14 equatorial; hydrogen bond N1-H···O11 1.91 Å | 3.03
5: H20-N1-C2-O3 15°; N1-C2-N4-C5 -4°; O7-C8-C9-C10 66°; C8-C9-C10-O11 -175°; C9-C10-O11-H30 -61° | 3.17